Calculated conformers (gas phase, atoms numbered as in the SMILES, hydrogens last, from a machine-learned potential, ±0.1 kcal/mol)

**CC(=O)Oc1cccc(C#N)c1**

conformer	shape	energy above the lowest (kcal/mol)
1	C1-C2-O4-C5 -178°; C2-O4-C5-C6 -122°	0.00
2	C1-C2-O4-C5 -2°; C2-O4-C5-C6 -89°	4.57

**CC(=O)Oc1cccc(C2CC2)c1**

conformer	shape	energy above the lowest (kcal/mol)
1	C1-C2-O4-C5 -180°; C2-O4-C5-C6 115°; C8-C9-C10-C11 -143°	0.00
2	C1-C2-O4-C5 -180°; C2-O4-C5-C6 65°; C8-C9-C10-C11 34°	0.28
3	C1-C2-O4-C5 178°; C2-O4-C5-C6 121°; C8-C9-C10-C11 -130°	0.96
4	C1-C2-O4-C5 -180°; C2-O4-C5-C6 70°; C8-C9-C10-C11 -56°	1.15
5	C1-C2-O4-C5 -180°; C2-O4-C5-C6 68°; C8-C9-C10-C11 54°	1.20

**CC(=O)Oc1cccc([N+](=O)[O-])c1**

conformer	shape	energy above the lowest (kcal/mol)
1	C1-C2-O4-C5 179°; C2-O4-C5-C6 58°; C8-C9-N10-O11 0°	0.00
2	C1-C2-O4-C5 178°; C2-O4-C5-C6 103°; C8-C9-N10-O11 180°	0.30
3	C1-C2-O4-C5 0°; C2-O4-C5-C6 -94°; C8-C9-N10-O11 -1°	4.86

**CC(=O)c1cccc(C#N)c1**

conformer	shape	energy above the lowest (kcal/mol)
1	C1-C2-C4-C5 -180°	0.00
2	C1-C2-C4-C5 -1°	0.35

**CC(=O)c1cccc(C(C)=O)c1**

conformer	shape	energy above the lowest (kcal/mol)
1	C1-C2-C4-C5 0°; C7-C8-C9-C10 180°	0.00
2	C1-C2-C4-C5 180°; C7-C8-C9-C10 -179°	0.47
3	C1-C2-C4-C5 0°; C7-C8-C9-C10 0°	1.37

**CC(=O)c1cccc(CO)c1**

conformer	shape	energy above the lowest (kcal/mol)
1	C1-C2-C4-C5 -179°; C7-C8-C9-O10 -136°; C8-C9-O10-H20 60°	0.00
2	C1-C2-C4-C5 0°; C7-C8-C9-O10 63°; C8-C9-O10-H20 57°	0.01
3	C1-C2-C4-C5 -178°; C7-C8-C9-O10 -176°; C8-C9-O10-H20 -179°	0.57
4	C1-C2-C4-C5 -3°; C7-C8-C9-O10 -10°; C8-C9-O10-H20 178°	0.57
5	C1-C2-C4-C5 180°; C7-C8-C9-O10 -5°; C8-C9-O10-H20 178°	0.96